Calculated electron affinities of radicals (gas phase, 298.15 K, ±1.9 kJ/mol)

| radical | anion | electron affinity (kJ/mol) |
| --- | --- | --- |
| O=C1[CH]C(C2CC2)CO1 | O=C1[CH-]C(C2CC2)CO1 | 177 |
| O=C1[CH]C(C2CO2)CO1 | O=C1[CH-]C(C2CO2)CO1 | 199 |
| O=C1[CH]C(CCO)CO1 | O=C1[CH-]C(CCO)CO1 | 206 |
| [O]CCC1COC(=O)C1 | O=C1CC(CC[O-])CO1 | 237 |
| O=C1[CH]C(CCl)CO1 | O=C1[CH-]C(CCl)CO1 | 217 |
| O=C1[CH]C(CF)CO1 | O=C1[CH-]C(CF)CO1 | 206 |
| O=C1[CH]C(CO)CO1 | O=C1[CH-]C(CO)CO1 | 197 |
| [O]CC1COC(=O)C1 | O=C1CC(C[O-])CO1 | 248 |
| O=C1[CH]C(F)CO1 | O=C1[CH-]C(F)CO1 | 245 |
| O=C1[CH]C(O)CO1 | O=C1[CH-]C(O)CO1 | 229 |
| [O]C1COC(=O)C1 | O=C1CC([O-])CO1 | 263 |
| O=C1[CH]C(S)CO1 | O=C1[CH-]C(S)CO1 | 214 |
| O=C1CC([S])CO1 | O=C1CC([S-])CO1 | 271 |
| O=C1[CH]CCO1 | O=C1[CH-]CCO1 | 164 |
| O=C1OCC[C]1B(O)O | O=C1OCC[C-]1B(O)O | 233 |
| [O]B(O)C1CCOC1=O | O=C1OCCC1B([O-])O | 325 |
| O=C1OCC[C]1C(F)F | O=C1OCC[C-]1C(F)F | 242 |